**Calculated geometry and vibrations (isolated molecules, Å, at the energy minimum)**

CC(=O)NCC(C)(C)OB(O)[C@H](C=O)n1cnnc1, C10H17BN4O4:

Vibrational wavenumbers, cm⁻¹: 23, 28, 44, 48, 62, 72, 93, 108, 122, 129, 142, 180, 208, 222, 230, 260, 268, 277, 301, 341, 362, 392, 400, 432, 440, 461, 472, 534, 559, 625, 648, 657, 664, 689, 713, 758, 798, 821, 846, 848, 865, 910, 949, 950, 952, 959, 1000, 1010, 1022, 1057, 1061, 1090, 1106, 1132, 1134, 1163, 1214, 1218, 1230, 1243, 1273, 1275, 1294, 1312, 1338, 1388, 1397, 1404, 1407, 1412, 1427, 1428, 1463, 1479, 1480, 1490, 1494, 1496, 1496, 1505, 1522, 1561, 1571, 1731, 1754, 2961, 3024, 3043, 3046, 3058, 3061, 3118, 3124, 3131, 3134, 3144, 3148, 3155, 3264, 3269, 3665, 3677
Zero-point energy: 759.4 kJ/mol
Entropy at 298.15 K (vibrations below 60 cm^-1 counted as 60): 611.8 J/(mol K)
Rotational constants (GHz): 0.499, 0.299, 0.247

36
CC(=O)NCC(C)(C)OB(O)[C@H](C=O)n1cnnc1 C10H17BN4O4
C 2.761 2.596 -0.449
C 2.122 1.250 -0.664
O 1.285 1.068 -1.538
N 2.529 0.265 0.172
C 2.028 -1.091 0.104
C 0.810 -1.385 0.986
C 0.504 -2.870 0.901
C 1.020 -0.959 2.429
O -0.327 -0.740 0.392
B -0.672 0.560 0.386
O -0.199 1.510 1.230
C -1.742 0.981 -0.741
C -2.674 2.079 -0.305
O -2.298 3.048 0.319
N -2.456 -0.116 -1.353
C -2.603 -0.382 -2.680
N -3.326 -1.453 -2.869
N -3.682 -1.923 -1.618
C -3.148 -1.116 -0.741
H 3.516 2.594 0.334
H 1.979 3.307 -0.188
H 3.210 2.918 -1.385
H 3.173 0.508 0.901
H 1.756 -1.293 -0.930
H 2.835 -1.766 0.391
H 1.328 -3.455 1.307
H -0.395 -3.094 1.472
H 0.334 -3.164 -0.133
H 0.122 -1.167 3.009
H 1.237 0.102 2.507
H 1.843 -1.530 2.860
H -0.682 2.339 1.098
H -1.080 1.414 -1.501
H -3.735 1.958 -0.581
H -2.155 0.222 -3.450
H -3.218 -1.216 0.328

CC(=O)NCC(C)(C)O/N=C(/c1noc(C#N)n1)C(F)(F)F, C11H12F3N5O3:

Vibrational wavenumbers, cm⁻¹: 20, 28, 33, 37, 48, 49, 68, 76, 94, 114, 116, 149, 180, 194, 225, 244, 254, 279, 286, 293, 307, 316, 336, 348, 379, 446, 452, 466, 483, 513, 530, 543, 550, 573, 615, 634, 658, 669, 682, 716, 758, 767, 818, 855, 890, 941, 949, 957, 971, 1013, 1026, 1034, 1050, 1061, 1079, 1102, 1143, 1194, 1212, 1242, 1260, 1279, 1284, 1299, 1306, 1333, 1397, 1408, 1416, 1417, 1427, 1465, 1481, 1488, 1491, 1495, 1504, 1516, 1548, 1563, 1602, 1637, 1742, 2309, 3047, 3049, 3056, 3057, 3123, 3131, 3134, 3134, 3142, 3144, 3145, 3629
Zero-point energy: 637.1 kJ/mol
Entropy at 298.15 K (vibrations below 60 cm^-1 counted as 60): 655.3 J/(mol K)
Rotational constants (GHz): 0.288, 0.242, 0.140

34
CC(=O)NCC(C)(C)O/N=C(/c1noc(C#N)n1)C(F)(F)F C11H12F3N5O3
C 2.980 -1.446 1.522
C 1.559 -1.953 1.541
O 1.294 -3.128 1.740
N 0.605 -1.009 1.332
C -0.793 -1.358 1.271
C -1.393 -1.497 -0.131
C -2.736 -2.190 -0.046
C -0.456 -2.172 -1.109
O -1.749 -0.169 -0.660
N -0.702 0.666 -0.543
C -0.894 1.853 -0.994
C 0.261 2.737 -0.818
N 0.409 3.903 -1.396
O 1.651 4.342 -0.945
C 2.106 3.377 -0.143
C 3.380 3.565 0.473
N 4.412 3.713 0.972
N 1.319 2.363 -0.010
C -2.196 2.298 -1.636
F -2.159 3.577 -1.986
F -3.212 2.140 -0.789
F -2.452 1.582 -2.728
H 3.436 -1.662 2.485
H 3.533 -1.996 0.763
H 3.048 -0.379 1.321
H 0.882 -0.089 1.036
H -1.383 -0.627 1.826
H -0.888 -2.324 1.766
H -2.588 -3.233 0.227
H -3.368 -1.715 0.703
H -3.242 -2.147 -1.008
H -0.145 -3.136 -0.709
H 0.435 -1.566 -1.262
H -0.955 -2.319 -2.065

CC(=O)NCC(C)(C)Sc1conn1, C8H13N3O2S:

Vibrational wavenumbers, cm⁻¹: 40, 52, 57, 74, 91, 97, 118, 205, 236, 249, 259, 288, 301, 311, 328, 341, 412, 435, 459, 520, 541, 552, 597, 633, 637, 640, 705, 836, 882, 909, 947, 957, 962, 998, 1010, 1021, 1051, 1060, 1135, 1157, 1164, 1186, 1211, 1250, 1284, 1301, 1313, 1386, 1402, 1409, 1423, 1452, 1479, 1480, 1491, 1493, 1497, 1504, 1518, 1544, 1567, 1741, 3027, 3029, 3033, 3057, 3103, 3108, 3118, 3124, 3134, 3139, 3152, 3272, 3662
Zero-point energy: 563.2 kJ/mol
Entropy at 298.15 K (vibrations below 60 cm^-1 counted as 60): 517.8 J/(mol K)
Rotational constants (GHz): 0.846, 0.493, 0.362

27
CC(=O)NCC(C)(C)Sc1conn1 C8H13N3O2S
C 2.317 1.141 2.622
C 1.694 1.028 1.254
O 1.395 2.017 0.604
N 1.515 -0.237 0.795
C 0.901 -0.532 -0.476
C -0.490 -1.168 -0.375
C -0.981 -1.501 -1.775
C -0.458 -2.425 0.489
S -1.657 -0.049 0.498
C -1.902 1.214 -0.668
C -1.259 2.403 -0.822
O -1.815 3.081 -1.812
N -2.892 2.241 -2.308
N -2.904 1.195 -1.629
H 3.313 1.568 2.514
H 1.720 1.829 3.214
H 2.392 0.187 3.140
H 1.787 -0.995 1.393
H 0.844 0.405 -1.027
H 1.543 -1.216 -1.039
H -0.976 -0.622 -2.419
H -1.996 -1.893 -1.744
H -0.327 -2.253 -2.222
H 0.286 -3.121 0.098
H -0.211 -2.196 1.526
H -1.429 -2.919 0.479
H -0.410 2.821 -0.309